Isomers, calculated (gas phase, 298.15 K):

C7H9BrO3 (±2 kJ/mol):

isomer: relative enthalpy (kJ/mol)
COC(=O)C/C=C/C(=O)CBr: 18.6
CC(=O)CCC(=O)C(=O)CBr: 0.0

C9H11NO2 (±0.9 kJ/mol):

OC/C=N\COc1ccccc1: 27.1
OC/C=N/COc1ccccc1: 0.0

C17H24FNO (±1.3 kJ/mol):

C=C[C@@H]1CC[C@@H](F)[C@]2(Oc3cn(CC)cc3C)C[C@H]2C1: 40.0
C=C[C@@H]1CC[C@@H](F)[C@@]2(Oc3cn(CC)cc3C)C[C@@H]2C1: 41.8
C=C[C@@H]1CC[C@@H](F)[C@]2(Oc3cn(CC)cc3C)C[C@@H]2C1: 12.5
C=C[C@@H]1CC[C@@H](F)[C@@]2(Oc3cn(CC)cc3C)C[C@H]2C1: 0.0

C8H10N2O (±0.9 kJ/mol):

C#C[C@@H]1CN[C@]1(C#N)OCC: 4.6
C#C[C@@H]1CN[C@@]1(C#N)OCC: 0.0

C10H15FO2S2 (±1 kJ/mol):

COC(=O)[C@@H]1C[C@@H]2[C@@H](SC)CCS[C@]21F: 27.4
COC(=O)[C@@H]1C[C@@H]2[C@@H](SC)CCS[C@@]21F: 4.2
COC(=O)[C@@H]1C[C@@H]2[C@H](SC)CCS[C@@]21F: 0.0
COC(=O)[C@@H]1C[C@@H]2[C@H](SC)CCS[C@]21F: 39.4

C5H8N2O2S (±1.9 kJ/mol):

CS(=O)(=O)Cc1ncc[nH]1: 20.7
CC(=O)N[C@@H]1C(=O)N[C@@H]1S: 0.0
C=CNC(=S)NOC(C)=O: 161.1
C[S@@](=O)/N=C/C=C/C(N)=O: 98.9

C17H21F2N3O2 (±1.4 kJ/mol):

CC(=O)[C@@]1(N(C)C(=O)c2cccc(C)c2)CCN(C(F)F)[C@H]2N[C@H]21: 3.7
CC(=O)[C@@]1(N(C)C(=O)c2cccc(C)c2)CCN(C(F)F)[C@@H]2N[C@H]21: 170.6
CC(=O)[C@@]1(N(C)C(=O)c2cccc(C)c2)CCN(C(F)F)[C@@H]2N[C@@H]21: 0.0

C12H17N (±1 kJ/mol):

NC[C@@H]1CC[C@H](c2ccccc2)C1: 0.6
NC[C@@H]1CC[C@@H](c2ccccc2)C1: 0.0